Relaxed molecules, calculated positions (Å). Atoms in no particular order

atom x y z
C1 -0.104 0.285 -0.341
H2 -0.660 -0.861 1.425
H3 -5.045 -0.099 3.604
O4 -4.462 0.091 1.621
C5 2.179 0.382 -1.369
C6 3.031 -0.683 -2.108
H7 -5.457 -1.467 2.561
C8 -3.205 -0.372 1.763
C9 -5.379 -0.385 2.610
H10 2.681 -1.020 -3.082
C11 4.227 0.290 -2.044
H12 1.707 1.049 -2.092
C13 -2.329 0.158 0.704
H14 -6.329 0.079 2.375
C15 -1.033 -0.186 0.662
H16 -0.488 0.957 -1.103
C17 3.514 1.000 -0.875
H18 5.214 -0.127 -1.863
H19 -2.770 0.825 -0.023
H20 1.557 -0.745 0.408
H21 3.573 2.083 -0.805
O22 -2.872 -1.122 2.649
H23 3.194 -1.549 -1.467
H24 3.801 0.564 0.083
C25 1.189 -0.072 -0.364
H26 4.265 0.926 -2.927

Bonds of each atom but hydrogen, with their lengths:
C1: C15 1.446, H16 1.086, C25 1.342
O4: C8 1.347, C9 1.430
C5: C6 1.551, H12 1.091, C17 1.552, C25 1.482
C6: C5 1.551, H10 1.088, C11 1.543, H23 1.090
C8: O4 1.347, C13 1.473, O22 1.208
C9: H3 1.087, O4 1.430, H7 1.086, H14 1.083
C11: C6 1.543, C17 1.542, H18 1.087, H26 1.089
C13: C8 1.473, C15 1.342, H19 1.081
C15: C1 1.446, H2 1.085, C13 1.342
C17: C5 1.552, C11 1.542, H21 1.087, H24 1.091
O22: C8 1.208
C25: C1 1.342, C5 1.482, H20 1.088

Double bonds: C1=C25, C8=O22, C13=C15

C13=C15 E: C8 and C1 on opposite sides
C1=C25 E: C15 and C5 on opposite sides

SMILES: COC(=O)/C=C/C=C/C1CCC1

Atoms in the order of the SMILES: C9, O4, C8, O22, C13, C15, C1, C25, C5, C17, C11, C6


atom x y z
H1 -3.830 -0.445 -2.984
C2 -0.592 -1.938 -0.349
C3 -1.974 -0.961 -2.100
O4 -0.303 -0.139 1.541
O5 1.815 0.250 0.867
H6 4.081 1.069 1.891
H7 -0.830 -2.402 0.602
H8 -2.630 0.838 -3.008
O9 0.646 -1.216 -0.203
O10 -1.425 -1.601 -2.972
N11 -1.665 -1.111 -0.772
H12 1.151 1.968 1.802
C13 0.634 -0.347 0.807
H14 -2.072 -0.497 -0.090
H15 -0.391 -2.670 -1.122
H16 3.458 2.573 2.577
H17 3.430 2.322 0.829
H18 -3.498 0.476 -1.502
C19 1.940 1.227 1.919
H20 1.797 0.726 2.875
C21 -3.057 0.045 -2.398
C22 3.312 1.832 1.793

Bonds of each atom but hydrogen, with their lengths:
C2: H7 1.085, O9 1.441, N11 1.419, H15 1.083
C3: O10 1.213, N11 1.372, C21 1.508
O4: C13 1.208
O5: C13 1.325, C19 1.441
O9: C2 1.441, C13 1.332
O10: C3 1.213
N11: C2 1.419, C3 1.372, H14 1.004
C13: O4 1.208, O5 1.325, O9 1.332
C19: O5 1.441, H12 1.089, H20 1.089, C22 1.505
C21: H1 1.087, C3 1.508, H8 1.088, H18 1.088
C22: H6 1.088, H16 1.089, H17 1.088, C19 1.505

Double bonds: C3=O10, O4=C13

SMILES: CCOC(=O)OCNC(C)=O

Atoms in the order of the SMILES: C22, C19, O5, C13, O4, O9, C2, N11, C3, C21, O10